Bond dissociation enthalpies of CCCC(=O)SC, calculated (isolated molecules, 298.15 K, ±1.8 kJ/mol):

bond	radicals formed	bond dissociation enthalpy (kJ/mol)
C-S	CCC[C]=O + C[S]	314.4
C-S	CCCC(=O)[S] + [CH3]	324.6
C-C	[CH2]CC + CS[C]=O	348.1
C-C	[CH2]C + [CH2]C(=O)SC	352.8
C-C	[CH3] + [CH2]CC(=O)SC	376.7
C-H	CC[CH]C(=O)SC + [H]	387.6
C-H	[CH2]SC(=O)CCC + [H]	399.7
C-H	C[CH]CC(=O)SC + [H]	413.0
C-H	[CH2]CCC(=O)SC + [H]	425.7